Conformers, computed (gas phase, atoms numbered as in the SMILES, hydrogens last, machine-learned potential, ±0.4 kJ/mol)

**CC(C)CSC(=O)CC#N**

{"conformer": "1", "shape": "C1-C2-C4-S5 -171°; C2-C4-S5-C6 82°; C4-S5-C6-O7 -1°; S5-C6-C8-C9 156°", "delta_e_kj_per_mol": 0.00}
{"conformer": "2", "shape": "C1-C2-C4-S5 -65°; C2-C4-S5-C6 -81°; C4-S5-C6-O7 -3°; S5-C6-C8-C9 158°", "delta_e_kj_per_mol": 0.04}
{"conformer": "3", "shape": "C1-C2-C4-S5 64°; C2-C4-S5-C6 -98°; C4-S5-C6-O7 -6°; S5-C6-C8-C9 -89°", "delta_e_kj_per_mol": 0.57}
{"conformer": "4", "shape": "C1-C2-C4-S5 63°; C2-C4-S5-C6 -98°; C4-S5-C6-O7 -5°; S5-C6-C8-C9 -86°", "delta_e_kj_per_mol": 0.81}
{"conformer": "5", "shape": "C1-C2-C4-S5 64°; C2-C4-S5-C6 -100°; C4-S5-C6-O7 1°; S5-C6-C8-C9 -149°", "delta_e_kj_per_mol": 1.33}

**CC(C)CSC(=O)CC(F)(F)F**

{"conformer": "1", "shape": "C1-C2-C4-S5 64°; C2-C4-S5-C6 -100°; C4-S5-C6-O7 -2°; S5-C6-C8-C9 -105°; C6-C8-C9-F10 -62°", "delta_e_kj_per_mol": 0.00}
{"conformer": "2", "shape": "C1-C2-C4-S5 172°; C2-C4-S5-C6 -83°; C4-S5-C6-O7 0°; S5-C6-C8-C9 108°; C6-C8-C9-F10 -178°", "delta_e_kj_per_mol": 0.11}
{"conformer": "3", "shape": "C1-C2-C4-S5 63°; C2-C4-S5-C6 -98°; C4-S5-C6-O7 -3°; S5-C6-C8-C9 -102°; C6-C8-C9-F10 60°", "delta_e_kj_per_mol": 0.26}
{"conformer": "4", "shape": "C1-C2-C4-S5 -172°; C2-C4-S5-C6 -100°; C4-S5-C6-O7 0°; S5-C6-C8-C9 109°; C6-C8-C9-F10 -178°", "delta_e_kj_per_mol": 1.48}
{"conformer": "5", "shape": "C1-C2-C4-S5 -63°; C2-C4-S5-C6 100°; C4-S5-C6-O7 0°; S5-C6-C8-C9 -110°; C6-C8-C9-F10 -63°", "delta_e_kj_per_mol": 1.79}

**CC(C)CSC(=O)CCO**

{"conformer": "1", "shape": "C1-C2-C4-S5 -65°; C2-C4-S5-C6 101°; C4-S5-C6-O7 -1°; S5-C6-C8-C9 164°; C6-C8-C9-O10 67°; hydrogen bond O10-H···O7 2.13 Å", "delta_e_kj_per_mol": 0.00}
{"conformer": "2", "shape": "C1-C2-C4-S5 -174°; C2-C4-S5-C6 177°; C4-S5-C6-O7 3°; S5-C6-C8-C9 -164°; C6-C8-C9-O10 -66°; hydrogen bond O10-H···O7 2.13 Å", "delta_e_kj_per_mol": 3.78}
{"conformer": "3", "shape": "C1-C2-C4-S5 -66°; C2-C4-S5-C6 178°; C4-S5-C6-O7 1°; S5-C6-C8-C9 -165°; C6-C8-C9-O10 -66°; hydrogen bond O10-H···O7 2.13 Å", "delta_e_kj_per_mol": 3.88}
{"conformer": "4", "shape": "C1-C2-C4-S5 -65°; C2-C4-S5-C6 -84°; C4-S5-C6-O7 2°; S5-C6-C8-C9 -161°; C6-C8-C9-O10 179°", "delta_e_kj_per_mol": 10.05}
{"conformer": "5", "shape": "C1-C2-C4-S5 -64°; C2-C4-S5-C6 98°; C4-S5-C6-O7 4°; S5-C6-C8-C9 -154°; C6-C8-C9-O10 -179°", "delta_e_kj_per_mol": 10.96}

**CC(C)CSC(=O)Cc1ccc(C(F)(F)F)cc1**

{"conformer": "1", "shape": "C1-C2-C4-S5 -172°; C2-C4-S5-C6 80°; C4-S5-C6-O7 4°; S5-C6-C8-C9 94°; C6-C8-C9-C10 -110°", "delta_e_kj_per_mol": 0.00}
{"conformer": "2", "shape": "C1-C2-C4-S5 172°; C2-C4-S5-C6 -80°; C4-S5-C6-O7 -4°; S5-C6-C8-C9 -92°; C6-C8-C9-C10 -71°", "delta_e_kj_per_mol": 0.08}
{"conformer": "3", "shape": "C1-C2-C4-S5 62°; C2-C4-S5-C6 -97°; C4-S5-C6-O7 -6°; S5-C6-C8-C9 -91°; C6-C8-C9-C10 -70°", "delta_e_kj_per_mol": 0.12}
{"conformer": "4", "shape": "C1-C2-C4-S5 174°; C2-C4-S5-C6 99°; C4-S5-C6-O7 4°; S5-C6-C8-C9 96°; C6-C8-C9-C10 63°", "delta_e_kj_per_mol": 0.13}
{"conformer": "5", "shape": "C1-C2-C4-S5 66°; C2-C4-S5-C6 86°; C4-S5-C6-O7 -1°; S5-C6-C8-C9 -97°; C6-C8-C9-C10 -72°", "delta_e_kj_per_mol": 1.39}